Reaction enthalpies from bond strengths (computed, gas phase, 298.15 K, bond dissociation enthalpies in kcal/mol, from a machine-learned potential, ±0.5 kcal/mol)

NCCC=CCS + hydrogen sulfide (S) → NCS + CC=CCS: ΔH 2.9 kcal/mol
  broken: C-C in NCCC=CCS 68.1, S-H in hydrogen sulfide (S) 90.9
  formed: C-S in NCS 69.1, C-H in CC=CCS 87.0